**Bond dissociation enthalpy by substituent (calculated, isolated molecules, 298.15 K, machine-learned potential, ±2 kJ/mol)**

substituent	molecule	product	bond dissociation enthalpy (kJ/mol)
tert-butyl	CC(C)(C)c1cccc(CO)c1	CC(C)(C)c1c[c]ccc1 + [CH2]O	414
ethyl	CCc1cccc(CO)c1	CCc1c[c]ccc1 + [CH2]O	414
2-hydroxyethyl	OCCc1cccc(CO)c1	OCCc1c[c]ccc1 + [CH2]O	414
bromo	OCc1cccc(Br)c1	[CH2]O + Brc1c[c]ccc1	415
methylthio	CSc1cccc(CO)c1	CSc1c[c]ccc1 + [CH2]O	415
mercapto	OCc1cccc(S)c1	[CH2]O + Sc1c[c]ccc1	415
dimethylphosphoryl	CP(C)(=O)c1cccc(CO)c1	CP(C)(=O)c1c[c]ccc1 + [CH2]O	415
phosphono	O=P(O)(O)c1cccc(CO)c1	O=P(O)(O)c1c[c]ccc1 + [CH2]O	416
acetoxy	CC(=O)Oc1cccc(CO)c1	CC(=O)Oc1c[c]ccc1 + [CH2]O	416
trifluoromethyl	OCc1cccc(C(F)(F)F)c1	[CH2]O + FC(F)(F)c1c[c]ccc1	416
cyano	N#Cc1cccc(CO)c1	N#Cc1c[c]ccc1 + [CH2]O	417
azidocarbonyl	[N-]=[N+]=NC(=O)c1cccc(CO)c1	[N-]=[N+]=NC(=O)c1c[c]ccc1 + [CH2]O	417

substituent	molecule	product	bond dissociation enthalpy (kJ/mol)
ethyl	CCc1ccc(C(=O)O)cc1	CCc1c[c]c(C(=O)O)cc1 + [H]	476
methyl	Cc1ccc(C(=O)O)cc1	Cc1c[c]c(C(=O)O)cc1 + [H]	476
acetamido	CC(=O)Nc1ccc(C(=O)O)cc1	CC(=O)Nc1c[c]c(C(=O)O)cc1 + [H]	476
phenyl	O=C(O)c1ccc(-c2ccccc2)cc1	O=C(O)c1[c]cc(-c2ccccc2)cc1 + [H]	476
hydroxy	O=C(O)c1ccc(O)cc1	O=C(O)c1[c]cc(O)cc1 + [H]	477
acetyl	CC(=O)c1ccc(C(=O)O)cc1	CC(=O)c1c[c]c(C(=O)O)cc1 + [H]	477
mercapto	O=C(O)c1ccc(S)cc1	O=C(O)c1[c]cc(S)cc1 + [H]	477
carbamoyl	NC(=O)c1ccc(C(=O)O)cc1	NC(=O)c1c[c]c(C(=O)O)cc1 + [H]	477
difluoromethyl	O=C(O)c1ccc(C(F)F)cc1	O=C(O)c1[c]cc(C(F)F)cc1 + [H]	478
carboxy	O=C(O)c1ccc(C(=O)O)cc1	O=C(O)c1[c]cc(C(=O)O)cc1 + [H]	478
nitro	O=C(O)c1ccc([N+](=O)[O-])cc1	O=C(O)c1[c]cc([N+](=O)[O-])cc1 + [H]	480
cyano	N#Cc1ccc(C(=O)O)cc1	N#Cc1c[c]c(C(=O)O)cc1 + [H]	484

substituent	molecule	product	bond dissociation enthalpy (kJ/mol)
2-furyl	CP(C)COC(=S)Cc1ccco1	CP(C)COC(=S)[CH]c1ccco1 + [H]	325
propynyl	CC#CCC(=S)OCP(C)C	CC#C[CH]C(=S)OCP(C)C + [H]	333
chloro	CP(C)COC(=S)CCl	CP(C)COC(=S)[CH]Cl + [H]	357
oxiranyl	CP(C)COC(=S)CC1CO1	CP(C)COC(=S)[CH]C1CO1 + [H]	363
ethyl	CCCC(=S)OCP(C)C	CC[CH]C(=S)OCP(C)C + [H]	371
benzyl	CP(C)COC(=S)CCc1ccccc1	CP(C)COC(=S)[CH]Cc1ccccc1 + [H]	375
H	CC(=S)OCP(C)C	[CH2]C(=S)OCP(C)C + [H]	383